Calculated proton affinities (isolated molecules, 298.15 K, ±2 kJ/mol):

**NCC1CCN(C(F)(F)F)C1**

ion formed: atom; proton affinity (kJ/mol)
- [NH3+]CC1CCN(C(F)(F)F)C1: N; 934.8
- NCC1CC[NH+](C(F)(F)F)C1: N; 925.3

**NCC1CCN(C2CC2)C1**

- NCC1CC[NH+](C2CC2)C1: N; 1012.4
- [NH3+]CC1CCN(C2CC2)C1: N; 983.3

**NCC1CCN(CN)C1**

- NCC1CC[NH+](CN)C1: N; 1021.5
- NCC1CCN(C[NH3+])C1: N; 979.8